Computed reaction enthalpies from bond strengths (gas phase, 298.15 K, bond dissociation enthalpies in kJ/mol, machine-learned potential, ±2 kJ/mol)

N#CN1CC([N+](=O)[O-])CC1=O + hydrogen, [H][H] -> N#CN1CCCC1=O + O=[NH+][O-]: ΔH -37.8 kJ/mol
  broken: C-N in N#CN1CC([N+](=O)[O-])CC1=O 233.6, H-H in hydrogen, [H][H] 435.4
  formed: C-H in N#CN1CCCC1=O 412.3, N-H in O=[NH+][O-] 294.5